Conformers (computed, gas phase, atoms numbered as in the SMILES, hydrogens last, ±0.1 kcal/mol)

O=C(/C=C/[C@H](O)[C@H]1CO1)c1ccc(F)cc1:

conformer: shape | ΔE (kcal/mol)
- 1: O1-C2-C3-C4 -11°; C3-C4-C5-O6 1°; C4-C5-O6-H20 -164°; C4-C5-C7-C8 89°; O1-C2-C10-C11 -12°; hydrogen bond O6-H···O9 2.18 Å | 0.00
- 2: O1-C2-C3-C4 11°; C3-C4-C5-O6 2°; C4-C5-O6-H20 -165°; C4-C5-C7-C8 90°; O1-C2-C10-C11 -168°; hydrogen bond O6-H···O9 2.19 Å | 0.10
- 3: O1-C2-C3-C4 16°; C3-C4-C5-O6 -130°; C4-C5-O6-H20 -161°; C4-C5-C7-C8 85°; O1-C2-C10-C11 -167°; hydrogen bond O6-H···O9 2.15 Å | 1.35
- 4: O1-C2-C3-C4 148°; C3-C4-C5-O6 -134°; C4-C5-O6-H20 -160°; C4-C5-C7-C8 85°; O1-C2-C10-C11 -25°; hydrogen bond O6-H···O9 2.15 Å | 1.52
- 5: O1-C2-C3-C4 -148°; C3-C4-C5-O6 7°; C4-C5-O6-H20 -163°; C4-C5-C7-C8 88°; O1-C2-C10-C11 -150°; hydrogen bond O6-H···O9 2.17 Å | 1.61

O=C(/C=C/[C@H](O)[C@@H]1CO1)c1ccc(F)cc1:

- 1: O1-C2-C3-C4 10°; C3-C4-C5-O6 -1°; C4-C5-O6-H20 -82°; C4-C5-C7-C8 157°; O1-C2-C10-C11 -165°; hydrogen bond O6-H···O9 2.16 Å | 0.00
- 2: O1-C2-C3-C4 -10°; C3-C4-C5-O6 2°; C4-C5-O6-H20 -175°; C4-C5-C7-C8 -102°; O1-C2-C10-C11 166° | 0.00
- 3: O1-C2-C3-C4 -16°; C3-C4-C5-O6 114°; C4-C5-O6-H20 -65°; C4-C5-C7-C8 146°; O1-C2-C10-C11 164° | 0.75
- 4: O1-C2-C3-C4 149°; C3-C4-C5-O6 -5°; C4-C5-O6-H20 -75°; C4-C5-C7-C8 153°; O1-C2-C10-C11 148°; hydrogen bond O6-H···O9 2.25 Å | 1.09
- 5: O1-C2-C3-C4 13°; C3-C4-C5-O6 -121°; C4-C5-O6-H20 -79°; C4-C5-C7-C8 154°; O1-C2-C10-C11 -166°; hydrogen bond O6-H···O9 2.19 Å | 1.20

O=C(/C=C\[C@H](O)[C@@H]1CO1)c1ccc(F)cc1:

- 1: O1-C2-C3-C4 -22°; C3-C4-C5-O6 -150°; C4-C5-O6-H20 -83°; C4-C5-C7-C8 154°; O1-C2-C10-C11 162°; hydrogen bond O6-H···O9 2.14 Å | 0.00
- 2: O1-C2-C3-C4 -27°; C3-C4-C5-O6 -144°; C4-C5-O6-H20 -171°; C4-C5-C7-C8 -112°; O1-C2-C10-C11 164° | 0.71
- 3: O1-C2-C3-C4 0°; C3-C4-C5-O6 -160°; C4-C5-O6-H20 -172°; C4-C5-C7-C8 -115°; O1-C2-C10-C11 -163° | 1.34

OB(O)c1ccc2c[nH]c(Sc3cnns3)c2c1:

- 1: H19-O1-B2-O3 0°; O1-B2-O3-H20 180°; O1-B2-C4-C5 -180°; N9-C10-S11-C12 92°; C10-S11-C12-C13 -173° | 0.00
- 2: H19-O1-B2-O3 -1°; O1-B2-O3-H20 179°; O1-B2-C4-C5 176°; N9-C10-S11-C12 -94°; C10-S11-C12-C13 -86° | 1.55
- 3: H19-O1-B2-O3 -175°; O1-B2-O3-H20 -174°; O1-B2-C4-C5 28°; N9-C10-S11-C12 -93°; C10-S11-C12-C13 172° | 2.53
- 4: H19-O1-B2-O3 0°; O1-B2-O3-H20 0°; O1-B2-C4-C5 0°; N9-C10-S11-C12 -97°; C10-S11-C12-C13 -111° | 3.31
- 5: H19-O1-B2-O3 0°; O1-B2-O3-H20 0°; O1-B2-C4-C5 2°; N9-C10-S11-C12 94°; C10-S11-C12-C13 79° | 3.47

C[Si](C)(C)[C@]1(C(F)F)CCC[C@H](C#CCc2ncno2)[C@H]1F:

- 1: C1-Si2-C5-C6 -157°; Si2-C5-C6-F7 -55°; C14-C15-C16-N17 120°; Si2 on C5 equatorial; C6 on C5 axial; C13 on C12 equatorial; F22 on C21 equatorial | 0.00
- 2: C1-Si2-C5-C6 86°; Si2-C5-C6-F7 -56°; C14-C15-C16-N17 -110°; Si2 on C5 equatorial; C6 on C5 axial; C13 on C12 equatorial; F22 on C21 equatorial | 0.01
- 3: C1-Si2-C5-C6 -76°; Si2-C5-C6-F7 38°; C14-C15-C16-N17 125°; Si2 on C5 equatorial; C6 on C5 axial; C13 on C12 equatorial; F22 on C21 equatorial | 2.59
- 4: C1-Si2-C5-C6 48°; Si2-C5-C6-F7 39°; C14-C15-C16-N17 -109°; Si2 on C5 equatorial; C6 on C5 axial; C13 on C12 equatorial; F22 on C21 equatorial | 2.66
- 5: C1-Si2-C5-C6 161°; Si2-C5-C6-F7 168°; C14-C15-C16-N17 -117°; Si2 on C5 equatorial; C6 on C5 axial; C13 on C12 equatorial; F22 on C21 equatorial | 3.21

C[Si](C)(C)[C@]1(C(F)F)CCC[C@H](C#CCc2ncno2)[C@@H]1F:

- 1: C1-Si2-C5-C6 37°; Si2-C5-C6-F7 57°; C14-C15-C16-N17 -117°; Si2 on C5 equatorial; C6 on C5 axial; C13 on C12 equatorial; F22 on C21 axial | 0.00
- 2: C1-Si2-C5-C6 37°; Si2-C5-C6-F7 57°; C14-C15-C16-N17 -127°; Si2 on C5 equatorial; C6 on C5 axial; C13 on C12 equatorial; F22 on C21 axial | 0.04
- 3: C1-Si2-C5-C6 155°; Si2-C5-C6-F7 58°; C14-C15-C16-N17 -112°; Si2 on C5 equatorial; C6 on C5 axial; C13 on C12 equatorial; F22 on C21 axial | 0.08
- 4: C1-Si2-C5-C6 36°; Si2-C5-C6-F7 57°; C14-C15-C16-N17 34°; Si2 on C5 equatorial; C6 on C5 axial; C13 on C12 equatorial; F22 on C21 axial | 0.59
- 5: C1-Si2-C5-C6 156°; Si2-C5-C6-F7 -68°; C14-C15-C16-N17 113°; Si2 on C5 equatorial; C6 on C5 axial; C13 on C12 equatorial; F22 on C21 axial | 0.74